Computed conformers (isolated molecules, atoms numbered as in the SMILES, hydrogens last, from a machine-learned potential, ±0.4 kJ/mol):

N#Cn1nnc(SCNC(=O)Nc2cccc3oncc23)c1O:

conformer,shape,ΔE (kJ/mol)
1,N5-C6-S7-C8 109°; C6-S7-C8-N9 128°; S7-C8-N9-C10 -71°; C8-N9-C10-O11 -13°; N9-C10-N12-C13 -4°; hydrogen bond O23-H···O11 1.64 Å,0.0
2,N5-C6-S7-C8 -108°; C6-S7-C8-N9 -129°; S7-C8-N9-C10 71°; C8-N9-C10-O11 10°; N9-C10-N12-C13 5°; hydrogen bond O23-H···O11 1.64 Å,1.1
3,N5-C6-S7-C8 108°; C6-S7-C8-N9 -35°; S7-C8-N9-C10 86°; C8-N9-C10-O11 24°; N9-C10-N12-C13 174°; hydrogen bond O23-H···O11 1.80 Å,3.9
4,N5-C6-S7-C8 95°; C6-S7-C8-N9 -20°; S7-C8-N9-C10 79°; C8-N9-C10-O11 20°; N9-C10-N12-C13 174°; hydrogen bond O23-H···O11 1.85 Å,6.4
5,N5-C6-S7-C8 72°; C6-S7-C8-N9 -72°; S7-C8-N9-C10 -81°; C8-N9-C10-O11 -15°; N9-C10-N12-C13 1°,22.3

Clc1noc(/C=C/c2ccncn2)n1:

conformer,shape,ΔE (kJ/mol)
1,O4-C5-C6-C7 -180°; C6-C7-C8-C9 -180°,0.0
2,O4-C5-C6-C7 0°; C6-C7-C8-C9 -180°,1.2
3,O4-C5-C6-C7 0°; C6-C7-C8-C9 1°,7.3
4,O4-C5-C6-C7 -178°; C6-C7-C8-C9 5°,7.6

Clc1noc(/C=C\c2ccncn2)n1:

conformer,shape,ΔE (kJ/mol)
1,O4-C5-C6-C7 180°; C6-C7-C8-C9 0°,0.0
2,O4-C5-C6-C7 -168°; C6-C7-C8-C9 -28°,0.7
3,O4-C5-C6-C7 9°; C6-C7-C8-C9 43°,3.8
4,O4-C5-C6-C7 54°; C6-C7-C8-C9 -158°,5.1
5,O4-C5-C6-C7 180°; C6-C7-C8-C9 180°,20.4

C#C[C@@H](C=O)/C=C/OC(C)=O:

conformer,shape,ΔE (kJ/mol)
1,C2-C3-C4-O5 -135°; C2-C3-C6-C7 -8°; C6-C7-O8-C9 178°; C7-O8-C9-C10 179°,0.0
2,C2-C3-C4-O5 131°; C2-C3-C6-C7 117°; C6-C7-O8-C9 179°; C7-O8-C9-C10 180°,4.6
3,C2-C3-C4-O5 6°; C2-C3-C6-C7 128°; C6-C7-O8-C9 -179°; C7-O8-C9-C10 -179°,7.0

CC(=O)c1ccc(O)nn1:

conformer,shape,ΔE (kJ/mol)
1,C1-C2-C4-C5 179°; C6-C7-O8-H16 -180°,0.0
2,C1-C2-C4-C5 180°; C6-C7-O8-H16 0°,24.7
3,C1-C2-C4-C5 -1°; C6-C7-O8-H16 180°,29.9

C=CCOc1ccc(O)c(F)c1:

conformer,shape,ΔE (kJ/mol)
1,C1-C2-C3-O4 1°; C2-C3-O4-C5 -180°; C3-O4-C5-C6 0°; C7-C8-O9-H20 180°,0.0
2,C1-C2-C3-O4 0°; C2-C3-O4-C5 -179°; C3-O4-C5-C6 180°; C7-C8-O9-H20 179°,0.2
3,C1-C2-C3-O4 -125°; C2-C3-O4-C5 -179°; C3-O4-C5-C6 0°; C7-C8-O9-H20 -180°,0.4
4,C1-C2-C3-O4 1°; C2-C3-O4-C5 83°; C3-O4-C5-C6 -9°; C7-C8-O9-H20 179°,0.5
5,C1-C2-C3-O4 137°; C2-C3-O4-C5 -76°; C3-O4-C5-C6 -179°; C7-C8-O9-H20 -179°,1.9